Computed positions (Å), a relaxed molecule. Atoms in the order of the SMILES, hydrogens last

31
C12H13N3O3
C -3.19 0.83 1.02
C -1.94 0.21 1.59
O -1.91 -0.92 2.04
N -0.82 0.97 1.55
C 0.41 0.46 2.06
C 1.47 1.55 2.10
O 1.29 2.72 2.28
N 2.68 0.92 1.89
C 2.57 -0.39 1.45
O 3.51 -1.11 1.23
C 1.09 -0.69 1.26
C 0.71 -0.70 -0.20
C -0.27 -1.58 -0.65
C -0.68 -1.57 -1.98
C -0.12 -0.68 -2.89
N -0.58 -0.63 -4.21
C 0.86 0.21 -2.44
C 1.27 0.19 -1.12
H -4.04 0.51 1.61
H -3.14 1.92 0.99
H -3.31 0.46 0.00
H -0.86 1.94 1.28
H 0.26 0.11 3.08
H 3.56 1.40 1.98
H 0.86 -1.65 1.70
H -0.72 -2.27 0.05
H -1.45 -2.26 -2.31
H -0.98 -1.48 -4.54
H 0.09 -0.26 -4.87
H 1.31 0.91 -3.14
H 2.05 0.88 -0.81

Bonds of each atom but hydrogen, with their lengths:
C1: C2 1.51, H19 1.08, H20 1.09, H21 1.09
C2: C1 1.51, O3 1.22, N4 1.35
O3: C2 1.22
N4: C2 1.35, C5 1.43, H22 1.01
C5: N4 1.43, C6 1.52, C11 1.56, H23 1.09
C6: C5 1.52, O7 1.20, N8 1.38
O7: C6 1.20
N8: C6 1.38, C9 1.39, H24 1.01
C9: N8 1.39, O10 1.20, C11 1.52
O10: C9 1.20
C11: C5 1.56, C9 1.52, C12 1.51, H25 1.08
C12: C11 1.51, C13 1.39, C18 1.40
C13: C12 1.39, C14 1.39, H26 1.08
C14: C13 1.39, C15 1.39, H27 1.09
C15: C14 1.39, N16 1.40, C17 1.40
N16: C15 1.40, H28 1.00, H29 1.01
C17: C15 1.40, C18 1.38, H30 1.09
C18: C12 1.40, C17 1.38, H31 1.09

Double bonds: C2=O3, C6=O7, C9=O10
Aromatic bonds: C12:C13, C12:C18, C13:C14, C14:C15, C15:C17, C17:C18

SMILES: CC(=O)N[C@@H]1C(=O)NC(=O)[C@@H]1c1ccc(N)cc1